Computed conformers of O=C(O)N1C[C@@H]1[SiH3] (gas phase, atoms numbered as in the SMILES, hydrogens last, from a machine-learned potential, ±0.1 kcal/mol):

conformer: shape | ΔE (kcal/mol)
- 1: O1-C2-O3-H8 1°; O1-C2-N4-C5 118° | 0.00
- 2: O1-C2-O3-H8 173°; O1-C2-N4-C5 89° | 2.53
- 3: O1-C2-O3-H8 -180°; O1-C2-N4-C5 -36° | 3.14
- 4: O1-C2-O3-H8 0°; O1-C2-N4-C5 -32° | 3.39